Proton affinities (computed, gas phase, 298.15 K, ±0.03 eV)

**FC(F)(F)Oc1ccc(C(F)(F)F)cc1**

ion formed: atom; proton affinity (eV)
FC(F)(F)[OH+]c1ccc(C(F)(F)F)cc1: O; 6.872

**COc1cccc(S(=O)(=O)NCC#N)c1**

COc1cccc(S(=O)(=[OH+])NCC#N)c1: O; 8.381
C[OH+]c1cccc(S(=O)(=O)NCC#N)c1: O; 8.310
COc1cccc(S(=O)(=O)NCC#[NH+])c1: N; 8.073